Heats of reaction, calculated (isolated molecules, 298.15 K, machine-learned potential, ±0.02 eV)

| reaction | type | reaction enthalpy (eV) |
| --- | --- | --- |
| CNc1ccco1 + ClCl = CNc1occc1Cl + Cl | chlorination of the aromatic ring | -1.123 |
| CNc1ccco1 + O[N+](=O)[O-] = CNc1cc([N+](=O)[O-])co1 + O | nitration of the aromatic ring with nitric acid | -1.239 |
| CNc1ccco1 + ClCl = CNc1cc(Cl)co1 + Cl | chlorination of the aromatic ring | -1.159 |
| CNc1ccco1 + O[N+](=O)[O-] = CNc1occc1[N+](=O)[O-] + O | nitration of the aromatic ring with nitric acid | -1.507 |
| CNc1ccco1 + ClCl = ClCNc1ccco1 + Cl | chlorination of a saturated carbon | -1.371 |